Bond dissociation enthalpy by substituent, computed (isolated molecules, 298.15 K, machine-learned potential, ±2 kJ/mol)

substituent: molecule; product; bond dissociation enthalpy (kJ/mol)
- amino: N#CC(O)(CN)CCO; N#C[C](CN)CCO + [OH]; 363.7
- 4-pyridyl: N#CC(O)(CCO)Cc1ccncc1; N#C[C](CCO)Cc1ccncc1 + [OH]; 368.0
- H: CC(O)(C#N)CCO; C[C](C#N)CCO + [OH]; 368.2
- cyclobutyl: N#CC(O)(CCO)CC1CCC1; N#C[C](CCO)CC1CCC1 + [OH]; 370.3
- 2-thienyl: N#CC(O)(CCO)Cc1cccs1; N#C[C](CCO)Cc1cccs1 + [OH]; 372.8
- mercapto: N#CC(O)(CS)CCO; N#C[C](CS)CCO + [OH]; 376.6